Distorted molecules: calculated positions (Å) and forces (eV/Å, ±0.009); atoms in the order of the SMILES, hydrogens last

COC(=O)C[C@@](N)(O)B(O)O

Energy above the relaxed shape: 0.59 eV

Positions:
C1 -2.21 0.34 -2.59
O2 -1.56 1.00 -1.48
C3 -1.09 0.18 -0.53
O4 -1.12 -1.02 -0.64
C5 -0.44 0.87 0.58
C6 0.95 0.37 0.91
N7 1.82 0.63 -0.21
O8 1.45 0.96 2.12
B9 0.94 -1.25 1.21
O10 0.43 -1.60 2.35
O11 1.53 -2.13 0.32
H12 -1.45 -0.25 -3.13
H13 -3.05 -0.26 -2.22
H14 -2.58 1.11 -3.17
H15 -0.42 1.97 0.46
H16 -1.10 0.75 1.51
H17 2.78 0.43 0.07
H18 1.77 1.67 -0.41
H19 1.17 0.51 2.86
H20 0.49 -2.60 2.47
H21 1.74 -1.70 -0.49

Forces:
C1 0.91 -1.54 1.27
O2 -0.38 0.25 0.17
C3 0.21 -0.87 -1.59
O4 -0.24 -0.05 0.29
C5 -0.79 1.73 2.66
C6 0.28 -2.14 0.66
N7 0.02 1.93 0.12
O8 1.13 2.53 -3.27
B9 1.39 1.34 -3.95
O10 -0.82 -3.06 2.71
O11 -0.66 -0.23 2.06
H12 -0.68 0.12 0.26
H13 0.54 -0.07 -0.18
H14 -0.56 1.49 -1.22
H15 0.05 -0.36 -0.29
H16 0.85 -0.10 -1.14
H17 -0.29 0.13 -0.14
H18 0.27 -1.61 0.18
H19 -1.25 -1.91 2.54
H20 -0.22 1.78 -0.09
H21 0.23 0.66 -1.05

Bond to hydrogen, length, relaxed length, force on H away from its neighbour:
C1–H12 1.10 1.09 -0.66
C1–H13 1.10 1.09 -0.44
C1–H14 1.03 1.09 2.00
C5–H15 1.11 1.09 -0.33
C5–H16 1.15 1.09 -1.40
N7–H17 1.02 1.02 -0.34
N7–H18 1.06 1.01 -1.63
O8–H19 0.91 0.96 3.39
O10–H20 1.01 0.96 -1.79
O11–H21 0.94 0.95 1.26

C=C[C@@H](S)N/C=C/C=O

Energy above the relaxed shape: 0.34 eV

Positions:
C1 -0.43 -1.47 -1.54
C2 0.69 -0.75 -1.52
C3 0.79 0.64 -1.00
S4 1.22 1.78 -2.29
N5 -0.39 1.10 -0.33
C6 -0.64 0.70 0.94
C7 -0.03 -0.26 1.73
C8 -0.51 -0.43 3.06
O9 -0.01 -1.25 3.82
H10 -1.33 -1.13 -1.11
H11 -0.38 -2.50 -1.92
H12 1.65 -1.14 -1.90
H13 1.69 0.69 -0.26
H14 0.38 1.22 -3.19
H15 -0.76 1.98 -0.62
H16 -1.45 1.31 1.44
H17 0.75 -0.81 1.31
H18 -1.33 0.19 3.42

Forces:
C1 1.47 -1.46 -0.66
C2 0.51 -0.37 -0.34
C3 1.61 0.20 1.68
S4 -0.12 0.10 -0.97
N5 0.39 -0.93 0.22
C6 -0.82 0.19 2.38
C7 -1.71 2.49 -1.99
C8 0.82 -1.00 0.75
O9 -0.23 0.14 0.10
H10 -1.12 0.52 0.42
H11 -0.17 0.72 0.21
H12 -0.70 0.13 0.18
H13 -1.46 -0.09 -1.12
H14 0.31 0.33 0.17
H15 -0.24 0.49 -0.16
H16 0.78 -0.75 -0.62
H17 1.01 -1.05 -0.09
H18 -0.31 0.32 -0.16

Bond to hydrogen, length, relaxed length, force on H away from its neighbour:
C1–H10 1.05 1.08 1.30
C1–H11 1.10 1.08 -0.76
C2–H12 1.10 1.08 -0.72
C3–H13 1.17 1.09 -1.84
S4–H14 1.35 1.34 -0.44
N5–H15 1.00 1.01 0.57
C6–H16 1.13 1.08 -1.24
C7–H17 1.04 1.08 1.35
C8–H18 1.09 1.11 0.36